Bonds broken and formed, computed (isolated molecules, 298.15 K, bond dissociation enthalpies in kJ/mol, ±2 kJ/mol)

CC=C=CCC#N + OO -> N#CCC=C=CO + CO: ΔH -191.7 kJ/mol
  broken: C-C in CC=C=CCC#N 336.9, O-O in OO 209.5
  formed: C-O in N#CCC=C=CO 354.0, C-O in CO 384.1